Calculated enthalpies of isomers (isolated molecules, 298.15 K, machine-learned potential, ±0.8 kcal/mol)

**C16H30N4O2S2**

isomer,enthalpy above the lowest of these (kcal/mol)
CC(C)C[C@@](C)(CSc1ccn[nH]1)[C@H]1CCC[C@@H](S(N)(=O)=O)NC1,53.5
NS(=O)(=O)[C@@H]1C[C@H](CN[C@@]23CCC[C@@]24CCCN[C@@H]4SCC3)CN1,42.9
CS[C@@H]1C[C@@H](NC(C)=O)[C@@H](N)[C@](N)(C(=O)NCC[C@H]2CCCS2)C1,0.0
CN(C)[C@@](C)(CSCNO)N1CC[C@@H]2CS[C@@H](CO)CC[C@]21C#N,106.3

**C6H9N5O2S**

isomer,enthalpy above the lowest of these (kcal/mol)
CC(C)CS(=O)(=O)c1nnnn1C#N,55.4
O=S(=O)(N[C@@H]1CCN1)c1ncncn1,21.4
NS(=O)(=O)[C@@H]1CCNc2nncnc21,0.0